Heart of single atoms of N, N20, calculated

Start (Å):
N -0.01 1.38 0.01
N 0.50 2.42 0.11
N 1.75 3.10 0.16
N 3.10 3.03 0.04
N 3.89 2.19 0.03
N 4.25 1.00 0.03
N 4.02 -0.34 -0.04
N 3.13 -1.24 0.08
N 2.08 -2.19 0.04
N 1.10 -2.98 0.05
N 0.18 -4.06 0.07
N -1.18 -2.90 0.03
N -2.05 -2.16 -0.01
N -3.23 -1.26 -0.00
N -4.02 -0.19 0.12
N -4.32 0.99 -0.07
N -4.05 2.18 -0.02
N -3.04 3.05 -0.01
N -1.66 3.09 0.06
N -0.54 2.51 0.10

Relaxed: 2 N6 and 4 N2 (nitrogen)
Energy released: 4114 kJ/mol, ±2%

Relaxed positions (Å):
N -2.35 0.78 1.06
N 1.16 0.90 1.14
N 0.87 1.95 0.99
N 4.39 0.51 0.52
N 5.22 1.17 -0.15
N 5.98 1.85 -0.62
N 6.47 -2.06 0.49
N 7.47 -2.42 0.75
N 3.72 -0.41 -0.37
N 3.26 -1.33 0.32
N 2.78 -2.22 0.83
N 0.41 -1.39 -1.31
N -0.66 -1.30 -1.11
N -4.96 0.06 -0.62
N -6.15 0.27 -0.95
N -7.21 0.35 -1.32
N -6.18 4.59 -0.46
N -6.33 4.37 0.60
N -4.58 1.08 0.33
N -3.41 0.87 0.67

Heated to 2200 K, 1.5 ps at each temperature: 10 N2

---

Spiral of single atoms of C, C29

Start (Å):
C (-0.41, 1.01, -0.11); C (-1.55, -0.01, 0.06); C (-1.27, -1.58, -0.02); C (0.18, -2.43, -0.06); C (1.68, -2.08, -0.06); C (2.84, -0.87, 0.03); C (3.32, 0.69, -0.09); C (2.59, 2.17, -0.12); C (1.51, 3.39, 0.02); C (0.19, 3.88, 0.09); C (-1.48, 3.78, -0.00); C (-2.95, 3.04, -0.00); C (-4.16, 1.83, 0.01); C (-4.61, 0.32, 0.08); C (-4.65, -1.30, 0.03); C (-4.07, -2.85, 0.02); C (-3.17, -4.13, 0.00); C (-1.73, -5.12, 0.04); C (-0.27, -5.39, -0.01); C (1.46, -5.48, -0.03); C (2.91, -4.99, -0.02); C (4.18, -4.08, 0.01); C (5.29, -2.87, -0.00); C (6.03, -1.26, 0.05); C (6.33, 0.26, -0.12); C (6.10, 1.87, 0.07); C (5.59, 3.43, 0.12); C (4.74, 4.77, -0.00); C (3.58, 5.90, -0.09)

Relaxed: C29
Energy released: 65.7 eV, ±2%

Relaxed positions (Å):
C (-1.88, -1.94, -3.03); C (-0.93, -1.09, -2.85); C (0.02, -0.26, -2.53); C (0.94, 0.53, -2.18); C (1.82, 1.33, -1.65); C (2.64, 2.04, -1.03); C (3.34, 2.72, -0.08); C (2.62, 3.74, 0.58); C (1.55, 4.22, 0.96); C (0.24, 4.36, 1.27); C (-0.94, 4.03, 1.34); C (-2.09, 3.33, 1.29); C (-2.86, 2.39, 1.13); C (-3.40, 1.17, 0.88); C (-3.54, -0.02, 0.63); C (-3.36, -1.33, 0.37); C (-2.88, -2.44, 0.18); C (-2.06, -3.50, 0.04); C (-1.09, -4.26, -0.00); C (0.15, -4.80, 0.03); C (1.35, -5.01, 0.13); C (2.69, -4.86, 0.28); C (3.82, -4.42, 0.44); C (4.85, -3.56, 0.60); C (5.54, -2.56, 0.71); C (5.89, -1.25, 0.76); C (5.86, -0.02, 0.72); C (5.33, 1.22, 0.54); C (4.58, 2.15, 0.33)